Computed reaction enthalpies from bond strengths (gas phase, 298.15 K, bond dissociation enthalpies in kJ/mol, machine-learned potential, ±2 kJ/mol)

CSCNOC(C)=O + CCl -> CSC + CC(=O)ONCCl: ΔH -1.7 kJ/mol
  broken: S-C in CSCNOC(C)=O 298.0, C-Cl in CCl 349.7
  formed: S-C in CSC 304.5, C-Cl in CC(=O)ONCCl 344.9

C=CC=C(OC)C(=O)Cl + O -> C=CC=C(OC)C(=O)O + Cl: ΔH -39.1 kJ/mol
  broken: C-Cl in C=CC=C(OC)C(=O)Cl 344.2, O-H in O 496.4
  formed: C-O in C=CC=C(OC)C(=O)O 448.6, Cl-H in Cl 431.1